**Enthalpies of isomers of C7H13NO2S (calculated, isolated molecules, 298.15 K, from a machine-learned potential, ±0.9 kJ/mol)**

isomer,ΔH relative to the lowest isomer listed (kJ/mol)
C=C(CN)CO/C=C\[S@@](C)=O,7
C=C(CN)CO/C=C/[S@@](C)=O,0